Interaction energies of C=C=CF and c1ccncc1 (pyridine), C···N (calculated, gas phase, molecules kept rigid in the shapes that they have in contact, zero with the same shapes far apart, ±0.4 kJ/mol):

distance (Å)  interaction energy (kJ/mol)
2.95          -5.7
3.15          -13.3
3.35          -15.0
3.55          -14.1
3.75          -12.2
4.05          -9.3
4.35          -6.8
4.85          -4.0
5.35          -2.4
6.35          -1.0
7.35          -0.5
9.35          -0.2